Relaxed molecules: calculated positions (Å); atoms in the order of the SMILES, hydrogens last

**CO[P@@](C)(=O)OCc1ccncc1**

atom x y z
C1 -0.220 -2.199 0.145
O2 -0.625 -1.681 1.421
P3 0.008 -0.333 1.947
C4 -0.646 -0.279 3.598
O5 1.459 -0.207 1.793
O6 -0.791 0.826 1.192
C7 -0.078 1.746 0.342
C8 0.149 1.148 -1.015
C9 1.382 0.611 -1.366
C10 1.524 0.022 -2.619
N11 0.537 -0.067 -3.514
C12 -0.643 0.456 -3.167
C13 -0.884 1.069 -1.945
H14 -0.650 -1.599 -0.655
H15 0.864 -2.200 0.068
H16 -0.603 -3.212 0.092
H17 -0.335 0.651 4.065
H18 -1.732 -0.332 3.573
H19 -0.251 -1.119 4.164
H20 0.869 2.008 0.808
H21 -0.716 2.624 0.278
H22 2.203 0.623 -0.663
H23 2.473 -0.405 -2.915
H24 -1.431 0.380 -3.905
H25 -1.863 1.470 -1.719

Bonds of each atom but hydrogen, with their lengths:
C1: O2 1.435, H14 1.089, H15 1.087, H16 1.084
O2: C1 1.435, P3 1.579
P3: O2 1.579, C4 1.777, O5 1.465, O6 1.597
C4: P3 1.777, H17 1.086, H18 1.088, H19 1.087
O5: P3 1.465
O6: P3 1.597, C7 1.441
C7: O6 1.441, C8 1.500, H20 1.087, H21 1.087
C8: C7 1.500, C9 1.390, C13 1.392
C9: C8 1.390, C10 1.392, H22 1.081
C10: C9 1.392, N11 1.335, H23 1.082
N11: C10 1.335, C12 1.337
C12: N11 1.337, C13 1.388, H24 1.082
C13: C8 1.392, C12 1.388, H25 1.082

Angles: C1–O2–P3 119°, O2–P3–C4 101°, O2–P3–O5 116°, O2–P3–O6 105°, C4–P3–O5 117°, C4–P3–O6 103°, O5–P3–O6 113°, P3–O6–C7 120°, O6–C7–C8 111°, C7–C8–C9 121°, C7–C8–C13 121°, C9–C8–C13 118°, C8–C9–C10 119°, C9–C10–N11 124°, C10–N11–C12 117°, N11–C12–C13 124°, C8–C13–C12 119°

**CC(=O)N/C=C(/C)C#N**

atom x y z
C1 -0.159 0.888 3.035
C2 0.259 1.150 1.614
O3 0.869 2.139 1.272
N4 -0.084 0.159 0.714
C5 0.257 0.238 -0.620
C6 -0.051 -0.697 -1.537
C7 0.322 -0.589 -2.985
C8 -0.774 -1.847 -1.091
N9 -1.361 -2.755 -0.670
H10 0.710 0.546 3.593
H11 -0.498 1.822 3.473
H12 -0.944 0.139 3.112
H13 -0.600 -0.643 1.037
H14 0.801 1.133 -0.880
H15 0.864 0.337 -3.159
H16 -0.564 -0.596 -3.618
H17 0.954 -1.423 -3.289

Bonds of each atom but hydrogen, with their lengths:
C1: C2 1.504, H10 1.088, H11 1.086, H12 1.088
C2: C1 1.504, O3 1.211, N4 1.382
O3: C2 1.211
N4: C2 1.382, C5 1.379, H13 1.007
C5: N4 1.379, C6 1.345, H14 1.079
C6: C5 1.345, C7 1.499, C8 1.430
C7: C6 1.499, H15 1.087, H16 1.089, H17 1.090
C8: C6 1.430, N9 1.160
N9: C8 1.160

Angles: C1–C2–O3 123°, C1–C2–N4 115°, O3–C2–N4 122°, C2–N4–C5 122°, N4–C5–C6 124°, C5–C6–C7 123°, C5–C6–C8 118°, C7–C6–C8 119°, C6–C8–N9 177°

C5=C6 Z: N4 and C8 on the same side